Geometry (computed, isolated molecules, Å, at the energy minimum)

19
C5H9F3O2
H 1.5408 -3.2253 -0.2659
H 0.0311 -1.7173 0.9998
O -1.7288 0.4648 -0.8437
H 1.2339 0.4272 0.5818
F -1.7551 2.9842 0.2361
C 0.4818 0.0719 -0.1234
O -1.3295 0.5946 1.4306
H -2.5599 0.9058 -0.6406
F -0.0608 2.7045 -1.0633
C -0.8127 0.8180 0.1506
H -0.4505 -1.7772 -0.6903
H 0.8136 0.3339 -1.1276
H -1.4138 -0.3550 1.5463
H 2.4345 -1.8340 0.3436
C 1.6442 -2.1442 -0.3397
H 1.9666 -1.9058 -1.3528
C -0.5916 2.3387 0.1032
C 0.3344 -1.4401 -0.0139
F 0.2217 2.7552 1.0693
SMILES: CCCC(O)(O)C(F)(F)F